Calculated conformers (isolated molecules, atoms numbered as in the SMILES, hydrogens last, from a machine-learned potential, ±0.1 kcal/mol)

CC(C)[C@H]1CS[C@H]2[C@H](/N=C/c3nn[nH]n3)CC[C@]21C#N

conformer	shape	ΔE (kcal/mol)
1	C1-C2-C4-C5 178°; C7-C8-N9-C10 118°; N9-C10-C11-N12 -175°	0.00
2	C1-C2-C4-C5 178°; C7-C8-N9-C10 118°; N9-C10-C11-N12 4°	0.59
3	C1-C2-C4-C5 65°; C7-C8-N9-C10 121°; N9-C10-C11-N12 179°	0.77
4	C1-C2-C4-C5 66°; C7-C8-N9-C10 120°; N9-C10-C11-N12 177°	0.77

CC(C)[C@H]1CS[C@H]2[C@H](/N=C/c3nn[nH]n3)CC[C@@]21C#N

conformer	shape	ΔE (kcal/mol)
1	C1-C2-C4-C5 -179°; C7-C8-N9-C10 122°; N9-C10-C11-N12 179°	0.00
2	C1-C2-C4-C5 58°; C7-C8-N9-C10 123°; N9-C10-C11-N12 -1°	0.25